Enthalpies of isomers (calculated, gas phase, 298.15 K)

**C6H10S (±0.17 kcal/mol)**

isomer: relative enthalpy (kcal/mol)
C1C[C@H]2CS[C@H]2C1: 0.0
C1C[C@H]2CS[C@@H]2C1: 19.0

**C7H16O2SSi (±0.2 kcal/mol)**

C[Si](C)(C)/C=C\CS(C)(=O)=O: 1.8
C[Si](C)(C)/C=C/CS(C)(=O)=O: 0.0

**C14H16ClN3O3S (±0.3 kcal/mol)**

CC(=O)c1cc(Cl)ccc1NC(=O)N[C@H]1CS[C@@H](C(C)=O)N1: 0.3
CC(=O)c1cc(Cl)ccc1NC(=O)N[C@H]1CS[C@H](C(C)=O)N1: 0.0

**C10H10O (±0.2 kcal/mol)**

C#CC/C=C/C=C/C=C\C=O: 1.9
C#CC/C=C/C=C\C=C/C=O: 3.6
C#CC/C=C/C=C/C=C/C=O: 0.0
C#CC/C=C/C=C\C=C\C=O: 0.7

**C5H5ClO3 (±0.4 kcal/mol)**

O=C1C[C@H](CCl)C(=O)O1: 0.0
O=CCC(=O)C(=O)CCl: 35.4
O=C(O)/C=C/C(=O)CCl: 20.5
CC(=O)OCC(Cl)=C=O: 37.1
O=C=C(CCl)CC(=O)O: 23.5
O=C[C@H]1COC(=O)[C@@H]1Cl: 23.1

**C4H5F2NO2 (±0.19 kcal/mol)**

C/C(=C/C(F)F)[N+](=O)[O-]: 0.4
C/C(=C\C(F)F)[N+](=O)[O-]: 0.0

**C7H13NO (±0.19 kcal/mol)**

C1CC[C@H]2OCN[C@@H]2C1: 3.6
C1CC[C@@H]2NCO[C@@H]2C1: 0.0

**C11H13F3N4O3 (±0.9 kcal/mol)**

C#CC(C)(C)COC(=O)n1nnnc1CCOC(F)(F)F: 38.2
CC(=O)N[C@H]1NC[C@@H](/C=C/c2nonc2C(F)(F)F)CO1: 38.0
CN[C@H]1C[C@@](OC(F)(F)F)(C(=O)OC)Cc2nncnc21: 0.0